**Enthalpies of homolysis, calculated (isolated molecules, 298.15 K, some bonds left out, from a machine-learned potential, ±2 kJ/mol)**

**COC(C[SiH3])=NCCCl**

{"bond": "C-H", "radicals_formed": "[CH2]OC(C[SiH3])=NCCCl + hydrogen atom ([H])", "enthalpy_of_homolysis_kj_per_mol": 415.0}
{"bond": "C-H", "radicals_formed": "COC(C[SiH3])=NC[CH]Cl + hydrogen atom ([H])", "enthalpy_of_homolysis_kj_per_mol": 414.7}
{"bond": "C-O", "radicals_formed": "methoxy radical (C[O]) + [SiH3]C[C]=NCCCl", "enthalpy_of_homolysis_kj_per_mol": 404.8}
{"bond": "C-C", "radicals_formed": "CO[C]=NCCCl + [CH2][SiH3]", "enthalpy_of_homolysis_kj_per_mol": 393.5}
{"bond": "C-H", "radicals_formed": "COC([CH][SiH3])=NCCCl + hydrogen atom ([H])", "enthalpy_of_homolysis_kj_per_mol": 391.8}
{"bond": "Si-H", "radicals_formed": "COC(C[SiH2])=NCCCl + hydrogen atom ([H])", "enthalpy_of_homolysis_kj_per_mol": 388.4}
{"bond": "C-H", "radicals_formed": "COC(C[SiH3])=N[CH]CCl + hydrogen atom ([H])", "enthalpy_of_homolysis_kj_per_mol": 367.1}
{"bond": "C-Cl", "radicals_formed": "[CH2]CN=C(C[SiH3])OC + chlorine atom ([Cl])", "enthalpy_of_homolysis_kj_per_mol": 360.4}
{"bond": "C-Si", "radicals_formed": "[CH2]C(=NCCCl)OC + [SiH3]", "enthalpy_of_homolysis_kj_per_mol": 340.9}
{"bond": "C-N", "radicals_formed": "COC(=[N])C[SiH3] + [CH2]CCl", "enthalpy_of_homolysis_kj_per_mol": 340.8}
{"bond": "C-C", "radicals_formed": "[CH2]N=C(C[SiH3])OC + [CH2]Cl", "enthalpy_of_homolysis_kj_per_mol": 330.1}
{"bond": "C-O", "radicals_formed": "methyl radical ([CH3]) + [O]C(C[SiH3])=NCCCl", "enthalpy_of_homolysis_kj_per_mol": 305.6}

**COC(C[Si](C)(C)C)=NCC(=O)O**

{"bond": "O-H", "radicals_formed": "COC(C[Si](C)(C)C)=NCC([O])=O + hydrogen atom ([H])", "enthalpy_of_homolysis_kj_per_mol": 466.3}
{"bond": "C-O", "radicals_formed": "COC(C[Si](C)(C)C)=NC[C]=O + hydroxyl radical ([OH])", "enthalpy_of_homolysis_kj_per_mol": 462.9}
{"bond": "C-H", "radicals_formed": "[CH2][Si](C)(C)CC(=NCC(=O)O)OC + hydrogen atom ([H])", "enthalpy_of_homolysis_kj_per_mol": 422.9}
{"bond": "C-H", "radicals_formed": "[CH2]OC(C[Si](C)(C)C)=NCC(=O)O + hydrogen atom ([H])", "enthalpy_of_homolysis_kj_per_mol": 417.4}
{"bond": "C-O", "radicals_formed": "methoxy radical (C[O]) + C[Si](C)(C)C[C]=NCC(=O)O", "enthalpy_of_homolysis_kj_per_mol": 411.9}
{"bond": "C-C", "radicals_formed": "CO[C]=NCC(=O)O + [CH2][Si](C)(C)C", "enthalpy_of_homolysis_kj_per_mol": 410.6}
{"bond": "C-H", "radicals_formed": "COC([CH][Si](C)(C)C)=NCC(=O)O + hydrogen atom ([H])", "enthalpy_of_homolysis_kj_per_mol": 396.1}
{"bond": "C-Si", "radicals_formed": "COC(C[Si](C)C)=NCC(=O)O + methyl radical ([CH3])", "enthalpy_of_homolysis_kj_per_mol": 390.1}
{"bond": "C-Si", "radicals_formed": "[CH2]C(=NCC(=O)O)OC + C[Si](C)C", "enthalpy_of_homolysis_kj_per_mol": 369.4}
{"bond": "C-H", "radicals_formed": "COC(C[Si](C)(C)C)=N[CH]C(=O)O + hydrogen atom ([H])", "enthalpy_of_homolysis_kj_per_mol": 350.9}
{"bond": "C-C", "radicals_formed": "[CH2]N=C(C[Si](C)(C)C)OC + O=[C]O", "enthalpy_of_homolysis_kj_per_mol": 347.6}
{"bond": "C-N", "radicals_formed": "COC(=[N])C[Si](C)(C)C + [CH2]C(=O)O", "enthalpy_of_homolysis_kj_per_mol": 327.3}
{"bond": "C-O", "radicals_formed": "methyl radical ([CH3]) + C[Si](C)(C)CC([O])=NCC(=O)O", "enthalpy_of_homolysis_kj_per_mol": 312.8}

**COC(C[Si](C)(C)C)=NCNC(C)=O**

{"bond": "N-H", "radicals_formed": "COC(C[Si](C)(C)C)=NC[N]C(C)=O + hydrogen atom ([H])", "enthalpy_of_homolysis_kj_per_mol": 455.8}
{"bond": "C-H", "radicals_formed": "[CH2][Si](C)(C)CC(=NCNC(C)=O)OC + hydrogen atom ([H])", "enthalpy_of_homolysis_kj_per_mol": 424.1}
{"bond": "C-H", "radicals_formed": "[CH2]OC(C[Si](C)(C)C)=NCNC(C)=O + hydrogen atom ([H])", "enthalpy_of_homolysis_kj_per_mol": 413.1}
{"bond": "C-H", "radicals_formed": "[CH2]C(=O)NCN=C(C[Si](C)(C)C)OC + hydrogen atom ([H])", "enthalpy_of_homolysis_kj_per_mol": 411.7}
{"bond": "C-C", "radicals_formed": "CO[C]=NCNC(C)=O + [CH2][Si](C)(C)C", "enthalpy_of_homolysis_kj_per_mol": 406.8}
{"bond": "C-N", "radicals_formed": "COC(C[Si](C)(C)C)=NC[NH] + acetyl radical (C[C]=O)", "enthalpy_of_homolysis_kj_per_mol": 406.0}
{"bond": "C-O", "radicals_formed": "methoxy radical (C[O]) + CC(=O)NCN=[C]C[Si](C)(C)C", "enthalpy_of_homolysis_kj_per_mol": 405.7}
{"bond": "C-H", "radicals_formed": "COC([CH][Si](C)(C)C)=NCNC(C)=O + hydrogen atom ([H])", "enthalpy_of_homolysis_kj_per_mol": 396.8}
{"bond": "C-Si", "radicals_formed": "COC(C[Si](C)C)=NCNC(C)=O + methyl radical ([CH3])", "enthalpy_of_homolysis_kj_per_mol": 390.7}
{"bond": "C-C", "radicals_formed": "COC(C[Si](C)(C)C)=NCN[C]=O + methyl radical ([CH3])", "enthalpy_of_homolysis_kj_per_mol": 370.9}
{"bond": "C-Si", "radicals_formed": "[CH2]C(=NCNC(C)=O)OC + C[Si](C)C", "enthalpy_of_homolysis_kj_per_mol": 368.9}
{"bond": "C-N", "radicals_formed": "[CH2]N=C(C[Si](C)(C)C)OC + CC([NH])=O", "enthalpy_of_homolysis_kj_per_mol": 367.0}
{"bond": "C-H", "radicals_formed": "COC(C[Si](C)(C)C)=N[CH]NC(C)=O + hydrogen atom ([H])", "enthalpy_of_homolysis_kj_per_mol": 346.7}
{"bond": "C-N", "radicals_formed": "COC(=[N])C[Si](C)(C)C + [CH2]NC(C)=O", "enthalpy_of_homolysis_kj_per_mol": 323.9}
{"bond": "C-O", "radicals_formed": "methyl radical ([CH3]) + CC(=O)NCN=C([O])C[Si](C)(C)C", "enthalpy_of_homolysis_kj_per_mol": 310.4}

**COC(C[Si](C)(C)C)=NCc1cccs1**

{"bond": "C-H", "radicals_formed": "COC(C[Si](C)(C)C)=NCc1cc[c]s1 + hydrogen atom ([H])", "enthalpy_of_homolysis_kj_per_mol": 491.6}
{"bond": "C-H", "radicals_formed": "COC(C[Si](C)(C)C)=NCc1c[c]cs1 + hydrogen atom ([H])", "enthalpy_of_homolysis_kj_per_mol": 482.6}
{"bond": "C-H", "radicals_formed": "COC(C[Si](C)(C)C)=NCc1[c]ccs1 + hydrogen atom ([H])", "enthalpy_of_homolysis_kj_per_mol": 482.0}
{"bond": "C-H", "radicals_formed": "[CH2]OC(C[Si](C)(C)C)=NCc1cccs1 + hydrogen atom ([H])", "enthalpy_of_homolysis_kj_per_mol": 416.4}
{"bond": "C-C", "radicals_formed": "[CH2]N=C(C[Si](C)(C)C)OC + [c]1cccs1", "enthalpy_of_homolysis_kj_per_mol": 411.4}
{"bond": "C-O", "radicals_formed": "methoxy radical (C[O]) + C[Si](C)(C)C[C]=NCc1cccs1", "enthalpy_of_homolysis_kj_per_mol": 406.6}
{"bond": "C-C", "radicals_formed": "CO[C]=NCc1cccs1 + [CH2][Si](C)(C)C", "enthalpy_of_homolysis_kj_per_mol": 406.1}
{"bond": "C-H", "radicals_formed": "COC([CH][Si](C)(C)C)=NCc1cccs1 + hydrogen atom ([H])", "enthalpy_of_homolysis_kj_per_mol": 398.4}
{"bond": "C-Si", "radicals_formed": "COC(C[Si](C)C)=NCc1cccs1 + methyl radical ([CH3])", "enthalpy_of_homolysis_kj_per_mol": 392.4}
{"bond": "C-Si", "radicals_formed": "[CH2]C(=NCc1cccs1)OC + C[Si](C)C", "enthalpy_of_homolysis_kj_per_mol": 373.5}
{"bond": "C-H", "radicals_formed": "COC(C[Si](C)(C)C)=N[CH]c1cccs1 + hydrogen atom ([H])", "enthalpy_of_homolysis_kj_per_mol": 334.8}
{"bond": "C-O", "radicals_formed": "methyl radical ([CH3]) + C[Si](C)(C)CC([O])=NCc1cccs1", "enthalpy_of_homolysis_kj_per_mol": 303.3}
{"bond": "C-N", "radicals_formed": "COC(=[N])C[Si](C)(C)C + [CH2]c1cccs1", "enthalpy_of_homolysis_kj_per_mol": 281.8}

**COC(Cc1ccc(C)cc1)=NCC1CCC1**

{"bond": "C-H", "radicals_formed": "COC(Cc1c[c]c(C)cc1)=NCC1CCC1 + hydrogen atom ([H])", "enthalpy_of_homolysis_kj_per_mol": 470.5}
{"bond": "C-H", "radicals_formed": "COC(Cc1[c]cc(C)cc1)=NCC1CCC1 + hydrogen atom ([H])", "enthalpy_of_homolysis_kj_per_mol": 470.4}
{"bond": "C-C", "radicals_formed": "COC(Cc1cc[c]cc1)=NCC1CCC1 + methyl radical ([CH3])", "enthalpy_of_homolysis_kj_per_mol": 433.1}
{"bond": "C-H", "radicals_formed": "COC(Cc1ccc(C)cc1)=NCC1[CH]CC1 + hydrogen atom ([H])", "enthalpy_of_homolysis_kj_per_mol": 418.3}
{"bond": "C-H", "radicals_formed": "[CH2]OC(Cc1ccc(C)cc1)=NCC1CCC1 + hydrogen atom ([H])", "enthalpy_of_homolysis_kj_per_mol": 418.0}
{"bond": "C-H", "radicals_formed": "COC(Cc1ccc(C)cc1)=NCC1C[CH]C1 + hydrogen atom ([H])", "enthalpy_of_homolysis_kj_per_mol": 417.4}
{"bond": "C-H", "radicals_formed": "COC(Cc1ccc(C)cc1)=NC[C]1CCC1 + hydrogen atom ([H])", "enthalpy_of_homolysis_kj_per_mol": 416.1}
{"bond": "C-C", "radicals_formed": "[CH2]C(=NCC1CCC1)OC + Cc1cc[c]cc1", "enthalpy_of_homolysis_kj_per_mol": 406.9}
{"bond": "C-O", "radicals_formed": "methoxy radical (C[O]) + Cc1ccc(C[C]=NCC2CCC2)cc1", "enthalpy_of_homolysis_kj_per_mol": 404.1}
{"bond": "C-H", "radicals_formed": "[CH2]c1ccc(CC(=NCC2CCC2)OC)cc1 + hydrogen atom ([H])", "enthalpy_of_homolysis_kj_per_mol": 373.8}
{"bond": "C-H", "radicals_formed": "COC([CH]c1ccc(C)cc1)=NCC1CCC1 + hydrogen atom ([H])", "enthalpy_of_homolysis_kj_per_mol": 369.5}
{"bond": "C-H", "radicals_formed": "COC(Cc1ccc(C)cc1)=N[CH]C1CCC1 + hydrogen atom ([H])", "enthalpy_of_homolysis_kj_per_mol": 368.2}
{"bond": "C-C", "radicals_formed": "CO[C]=NCC1CCC1 + [CH2]c1ccc(C)cc1", "enthalpy_of_homolysis_kj_per_mol": 345.7}
{"bond": "C-C", "radicals_formed": "[CH2]N=C(Cc1ccc(C)cc1)OC + [CH]1CCC1", "enthalpy_of_homolysis_kj_per_mol": 340.7}
{"bond": "C-N", "radicals_formed": "COC(=[N])Cc1ccc(C)cc1 + [CH2]C1CCC1", "enthalpy_of_homolysis_kj_per_mol": 338.3}
{"bond": "C-O", "radicals_formed": "methyl radical ([CH3]) + Cc1ccc(CC([O])=NCC2CCC2)cc1", "enthalpy_of_homolysis_kj_per_mol": 302.6}

**COC(Cc1ccc(C)cc1)=NCCF**

{"bond": "C-F", "radicals_formed": "[CH2]CN=C(Cc1ccc(C)cc1)OC + fluorine atom ([F])", "enthalpy_of_homolysis_kj_per_mol": 478.2}
{"bond": "C-H", "radicals_formed": "COC(Cc1[c]cc(C)cc1)=NCCF + hydrogen atom ([H])", "enthalpy_of_homolysis_kj_per_mol": 472.6}
{"bond": "C-H", "radicals_formed": "COC(Cc1c[c]c(C)cc1)=NCCF + hydrogen atom ([H])", "enthalpy_of_homolysis_kj_per_mol": 470.3}
{"bond": "C-C", "radicals_formed": "COC(Cc1cc[c]cc1)=NCCF + methyl radical ([CH3])", "enthalpy_of_homolysis_kj_per_mol": 432.4}
{"bond": "C-H", "radicals_formed": "COC(Cc1ccc(C)cc1)=NC[CH]F + hydrogen atom ([H])", "enthalpy_of_homolysis_kj_per_mol": 421.3}
{"bond": "C-H", "radicals_formed": "[CH2]OC(Cc1ccc(C)cc1)=NCCF + hydrogen atom ([H])", "enthalpy_of_homolysis_kj_per_mol": 414.1}
{"bond": "C-O", "radicals_formed": "methoxy radical (C[O]) + Cc1ccc(C[C]=NCCF)cc1", "enthalpy_of_homolysis_kj_per_mol": 407.3}
{"bond": "C-C", "radicals_formed": "[CH2]C(=NCCF)OC + Cc1cc[c]cc1", "enthalpy_of_homolysis_kj_per_mol": 405.6}
{"bond": "C-H", "radicals_formed": "[CH2]c1ccc(CC(=NCCF)OC)cc1 + hydrogen atom ([H])", "enthalpy_of_homolysis_kj_per_mol": 376.9}
{"bond": "C-H", "radicals_formed": "COC(Cc1ccc(C)cc1)=N[CH]CF + hydrogen atom ([H])", "enthalpy_of_homolysis_kj_per_mol": 372.2}
{"bond": "C-H", "radicals_formed": "COC([CH]c1ccc(C)cc1)=NCCF + hydrogen atom ([H])", "enthalpy_of_homolysis_kj_per_mol": 361.0}
{"bond": "C-C", "radicals_formed": "CO[C]=NCCF + [CH2]c1ccc(C)cc1", "enthalpy_of_homolysis_kj_per_mol": 345.6}
{"bond": "C-C", "radicals_formed": "[CH2]N=C(Cc1ccc(C)cc1)OC + [CH2]F", "enthalpy_of_homolysis_kj_per_mol": 343.7}
{"bond": "C-N", "radicals_formed": "COC(=[N])Cc1ccc(C)cc1 + [CH2]CF", "enthalpy_of_homolysis_kj_per_mol": 341.9}
{"bond": "C-O", "radicals_formed": "methyl radical ([CH3]) + Cc1ccc(CC([O])=NCCF)cc1", "enthalpy_of_homolysis_kj_per_mol": 309.9}

**COC(Cc1ccc(C)cc1)=NCN**

{"bond": "C-H", "radicals_formed": "COC(Cc1[c]cc(C)cc1)=NCN + hydrogen atom ([H])", "enthalpy_of_homolysis_kj_per_mol": 473.0}
{"bond": "C-H", "radicals_formed": "COC(Cc1c[c]c(C)cc1)=NCN + hydrogen atom ([H])", "enthalpy_of_homolysis_kj_per_mol": 470.3}
{"bond": "C-C", "radicals_formed": "COC(Cc1cc[c]cc1)=NCN + methyl radical ([CH3])", "enthalpy_of_homolysis_kj_per_mol": 433.2}
{"bond": "N-H", "radicals_formed": "COC(Cc1ccc(C)cc1)=NC[NH] + hydrogen atom ([H])", "enthalpy_of_homolysis_kj_per_mol": 422.8}
{"bond": "C-H", "radicals_formed": "[CH2]OC(Cc1ccc(C)cc1)=NCN + hydrogen atom ([H])", "enthalpy_of_homolysis_kj_per_mol": 415.8}
{"bond": "C-O", "radicals_formed": "methoxy radical (C[O]) + Cc1ccc(C[C]=NCN)cc1", "enthalpy_of_homolysis_kj_per_mol": 404.5}
{"bond": "C-C", "radicals_formed": "[CH2]C(=NCN)OC + Cc1cc[c]cc1", "enthalpy_of_homolysis_kj_per_mol": 404.3}
{"bond": "C-H", "radicals_formed": "[CH2]c1ccc(CC(=NCN)OC)cc1 + hydrogen atom ([H])", "enthalpy_of_homolysis_kj_per_mol": 374.2}
{"bond": "C-H", "radicals_formed": "COC([CH]c1ccc(C)cc1)=NCN + hydrogen atom ([H])", "enthalpy_of_homolysis_kj_per_mol": 356.5}
{"bond": "C-H", "radicals_formed": "COC(Cc1ccc(C)cc1)=N[CH]N + hydrogen atom ([H])", "enthalpy_of_homolysis_kj_per_mol": 345.3}
{"bond": "C-N", "radicals_formed": "[CH2]N=C(Cc1ccc(C)cc1)OC + amino radical ([NH2])", "enthalpy_of_homolysis_kj_per_mol": 327.8}
{"bond": "C-N", "radicals_formed": "COC(=[N])Cc1ccc(C)cc1 + [CH2]N", "enthalpy_of_homolysis_kj_per_mol": 318.8}
{"bond": "C-O", "radicals_formed": "methyl radical ([CH3]) + Cc1ccc(CC([O])=NCN)cc1", "enthalpy_of_homolysis_kj_per_mol": 304.3}

**COC(Cc1ccc(Cl)cc1)=NCN(C)C**

{"bond": "C-H", "radicals_formed": "COC(Cc1c[c]c(Cl)cc1)=NCN(C)C + hydrogen atom ([H])", "enthalpy_of_homolysis_kj_per_mol": 478.5}
{"bond": "C-H", "radicals_formed": "COC(Cc1[c]cc(Cl)cc1)=NCN(C)C + hydrogen atom ([H])", "enthalpy_of_homolysis_kj_per_mol": 472.0}
{"bond": "C-H", "radicals_formed": "[CH2]OC(Cc1ccc(Cl)cc1)=NCN(C)C + hydrogen atom ([H])", "enthalpy_of_homolysis_kj_per_mol": 415.7}
{"bond": "C-Cl", "radicals_formed": "COC(Cc1cc[c]cc1)=NCN(C)C + chlorine atom ([Cl])", "enthalpy_of_homolysis_kj_per_mol": 406.1}
{"bond": "C-C", "radicals_formed": "[CH2]C(=NCN(C)C)OC + Clc1cc[c]cc1", "enthalpy_of_homolysis_kj_per_mol": 405.5}
{"bond": "C-O", "radicals_formed": "methoxy radical (C[O]) + CN(C)CN=[C]Cc1ccc(Cl)cc1", "enthalpy_of_homolysis_kj_per_mol": 402.6}
{"bond": "C-H", "radicals_formed": "[CH2]N(C)CN=C(Cc1ccc(Cl)cc1)OC + hydrogen atom ([H])", "enthalpy_of_homolysis_kj_per_mol": 389.7}
{"bond": "C-H", "radicals_formed": "COC([CH]c1ccc(Cl)cc1)=NCN(C)C + hydrogen atom ([H])", "enthalpy_of_homolysis_kj_per_mol": 362.0}
{"bond": "C-H", "radicals_formed": "COC(Cc1ccc(Cl)cc1)=N[CH]N(C)C + hydrogen atom ([H])", "enthalpy_of_homolysis_kj_per_mol": 342.3}
{"bond": "C-C", "radicals_formed": "CO[C]=NCN(C)C + [CH2]c1ccc(Cl)cc1", "enthalpy_of_homolysis_kj_per_mol": 340.8}
{"bond": "C-N", "radicals_formed": "C[N]CN=C(Cc1ccc(Cl)cc1)OC + methyl radical ([CH3])", "enthalpy_of_homolysis_kj_per_mol": 333.1}
{"bond": "C-N", "radicals_formed": "COC(=[N])Cc1ccc(Cl)cc1 + [CH2]N(C)C", "enthalpy_of_homolysis_kj_per_mol": 313.2}
{"bond": "C-N", "radicals_formed": "[CH2]N=C(Cc1ccc(Cl)cc1)OC + C[N]C", "enthalpy_of_homolysis_kj_per_mol": 300.2}
{"bond": "C-O", "radicals_formed": "methyl radical ([CH3]) + CN(C)CN=C([O])Cc1ccc(Cl)cc1", "enthalpy_of_homolysis_kj_per_mol": 296.2}